## Effects of one substituent (computed, isolated molecules, 298.15 K, machine-learned potential, ±0.5 kcal/mol)

### Bond dissociation enthalpy

{"substituent": "tert-butyl", "molecule": "CC(C)(C)CC#CCS(C)(=O)=O", "product": "CC(C)(C)CC#C[CH]S(C)(=O)=O + [H]", "bond_dissociation_enthalpy_kcal_per_mol": 90.0}
{"substituent": "ethyl", "molecule": "CCCC#CCS(C)(=O)=O", "product": "CCCC#C[CH]S(C)(=O)=O + [H]", "bond_dissociation_enthalpy_kcal_per_mol": 90.1}
{"substituent": "hydroxymethyl", "molecule": "CS(=O)(=O)CC#CCCO", "product": "CS(=O)(=O)[CH]C#CCCO + [H]", "bond_dissociation_enthalpy_kcal_per_mol": 90.1}
{"substituent": "carbamoyl", "molecule": "CS(=O)(=O)CC#CCC(N)=O", "product": "CS(=O)(=O)[CH]C#CCC(N)=O + [H]", "bond_dissociation_enthalpy_kcal_per_mol": 90.1}
{"substituent": "dimethylamino", "molecule": "CN(C)CC#CCS(C)(=O)=O", "product": "CN(C)CC#C[CH]S(C)(=O)=O + [H]", "bond_dissociation_enthalpy_kcal_per_mol": 90.2}
{"substituent": "isopropyl", "molecule": "CC(C)CC#CCS(C)(=O)=O", "product": "CC(C)CC#C[CH]S(C)(=O)=O + [H]", "bond_dissociation_enthalpy_kcal_per_mol": 90.2}
{"substituent": "cyclopropyl", "molecule": "CS(=O)(=O)CC#CCC1CC1", "product": "CS(=O)(=O)[CH]C#CCC1CC1 + [H]", "bond_dissociation_enthalpy_kcal_per_mol": 90.2}
{"substituent": "benzyl", "molecule": "CS(=O)(=O)CC#CCCc1ccccc1", "product": "CS(=O)(=O)[CH]C#CCCc1ccccc1 + [H]", "bond_dissociation_enthalpy_kcal_per_mol": 90.3}
{"substituent": "methyl", "molecule": "CCC#CCS(C)(=O)=O", "product": "CCC#C[CH]S(C)(=O)=O + [H]", "bond_dissociation_enthalpy_kcal_per_mol": 90.4}
{"substituent": "aminomethyl", "molecule": "CS(=O)(=O)CC#CCCN", "product": "CS(=O)(=O)[CH]C#CCCN + [H]", "bond_dissociation_enthalpy_kcal_per_mol": 90.4}
{"substituent": "amino", "molecule": "CS(=O)(=O)CC#CCN", "product": "CS(=O)(=O)[CH]C#CCN + [H]", "bond_dissociation_enthalpy_kcal_per_mol": 90.4}
{"substituent": "H", "molecule": "CC#CCS(C)(=O)=O", "product": "CC#C[CH]S(C)(=O)=O + [H]", "bond_dissociation_enthalpy_kcal_per_mol": 90.5}
{"substituent": "vinyl", "molecule": "C=CCC#CCS(C)(=O)=O", "product": "C=CCC#C[CH]S(C)(=O)=O + [H]", "bond_dissociation_enthalpy_kcal_per_mol": 90.5}
{"substituent": "methoxy", "molecule": "COCC#CCS(C)(=O)=O", "product": "COCC#C[CH]S(C)(=O)=O + [H]", "bond_dissociation_enthalpy_kcal_per_mol": 90.7}
{"substituent": "acetyl", "molecule": "CC(=O)CC#CCS(C)(=O)=O", "product": "CC(=O)CC#C[CH]S(C)(=O)=O + [H]", "bond_dissociation_enthalpy_kcal_per_mol": 90.7}
{"substituent": "phenyl", "molecule": "CS(=O)(=O)CC#CCc1ccccc1", "product": "CS(=O)(=O)[CH]C#CCc1ccccc1 + [H]", "bond_dissociation_enthalpy_kcal_per_mol": 90.7}
{"substituent": "hydroxy", "molecule": "CS(=O)(=O)CC#CCO", "product": "CS(=O)(=O)[CH]C#CCO + [H]", "bond_dissociation_enthalpy_kcal_per_mol": 90.9}
{"substituent": "methylthio", "molecule": "CSCC#CCS(C)(=O)=O", "product": "CSCC#C[CH]S(C)(=O)=O + [H]", "bond_dissociation_enthalpy_kcal_per_mol": 91.0}
{"substituent": "bromo", "molecule": "CS(=O)(=O)CC#CCBr", "product": "CS(=O)(=O)[CH]C#CCBr + [H]", "bond_dissociation_enthalpy_kcal_per_mol": 91.0}
{"substituent": "acetamido", "molecule": "CC(=O)NCC#CCS(C)(=O)=O", "product": "CC(=O)NCC#C[CH]S(C)(=O)=O + [H]", "bond_dissociation_enthalpy_kcal_per_mol": 91.0}
{"substituent": "mercapto", "molecule": "CS(=O)(=O)CC#CCS", "product": "CS(=O)(=O)[CH]C#CCS + [H]", "bond_dissociation_enthalpy_kcal_per_mol": 91.1}
{"substituent": "ethynyl", "molecule": "C#CCC#CCS(C)(=O)=O", "product": "C#CCC#C[CH]S(C)(=O)=O + [H]", "bond_dissociation_enthalpy_kcal_per_mol": 91.1}
{"substituent": "methoxycarbonyl", "molecule": "COC(=O)CC#CCS(C)(=O)=O", "product": "COC(=O)CC#C[CH]S(C)(=O)=O + [H]", "bond_dissociation_enthalpy_kcal_per_mol": 91.2}
{"substituent": "chloro", "molecule": "CS(=O)(=O)CC#CCCl", "product": "CS(=O)(=O)[CH]C#CCCl + [H]", "bond_dissociation_enthalpy_kcal_per_mol": 91.3}
{"substituent": "formyl", "molecule": "CS(=O)(=O)CC#CCC=O", "product": "CS(=O)(=O)[CH]C#CCC=O + [H]", "bond_dissociation_enthalpy_kcal_per_mol": 91.3}
{"substituent": "carboxy", "molecule": "CS(=O)(=O)CC#CCC(=O)O", "product": "CS(=O)(=O)[CH]C#CCC(=O)O + [H]", "bond_dissociation_enthalpy_kcal_per_mol": 91.3}
{"substituent": "acetoxy", "molecule": "CC(=O)OCC#CCS(C)(=O)=O", "product": "CC(=O)OCC#C[CH]S(C)(=O)=O + [H]", "bond_dissociation_enthalpy_kcal_per_mol": 91.5}
{"substituent": "fluoro", "molecule": "CS(=O)(=O)CC#CCF", "product": "CS(=O)(=O)[CH]C#CCF + [H]", "bond_dissociation_enthalpy_kcal_per_mol": 91.5}
{"substituent": "trifluoromethyl", "molecule": "CS(=O)(=O)CC#CCC(F)(F)F", "product": "CS(=O)(=O)[CH]C#CCC(F)(F)F + [H]", "bond_dissociation_enthalpy_kcal_per_mol": 91.9}
{"substituent": "methylsulfonyl", "molecule": "CS(=O)(=O)CC#CCS(C)(=O)=O", "product": "CS(=O)(=O)[CH]C#CCS(C)(=O)=O + [H]", "bond_dissociation_enthalpy_kcal_per_mol": 92.0}
{"substituent": "cyano", "molecule": "CS(=O)(=O)CC#CCC#N", "product": "CS(=O)(=O)[CH]C#CCC#N + [H]", "bond_dissociation_enthalpy_kcal_per_mol": 92.0}
{"substituent": "nitro", "molecule": "CS(=O)(=O)CC#CC[N+](=O)[O-]", "product": "CS(=O)(=O)[CH]C#CC[N+](=O)[O-] + [H]", "bond_dissociation_enthalpy_kcal_per_mol": 92.0}

{"substituent": "dimethylamino", "molecule": "CN(C)CNC(=O)OCO", "product": "CN(C)C[N]C(=O)OCO + [H]", "bond_dissociation_enthalpy_kcal_per_mol": 108.2}
{"substituent": "tert-butyl", "molecule": "CC(C)(C)CNC(=O)OCO", "product": "CC(C)(C)C[N]C(=O)OCO + [H]", "bond_dissociation_enthalpy_kcal_per_mol": 108.3}
{"substituent": "ethyl", "molecule": "CCCNC(=O)OCO", "product": "CCC[N]C(=O)OCO + [H]", "bond_dissociation_enthalpy_kcal_per_mol": 108.4}
{"substituent": "isopropyl", "molecule": "CC(C)CNC(=O)OCO", "product": "CC(C)C[N]C(=O)OCO + [H]", "bond_dissociation_enthalpy_kcal_per_mol": 108.4}
{"substituent": "H", "molecule": "CNC(=O)OCO", "product": "C[N]C(=O)OCO + [H]", "bond_dissociation_enthalpy_kcal_per_mol": 108.4}
{"substituent": "hydroxymethyl", "molecule": "O=C(NCCO)OCO", "product": "O=C([N]CCO)OCO + [H]", "bond_dissociation_enthalpy_kcal_per_mol": 108.6}
{"substituent": "cyclopropyl", "molecule": "O=C(NCC1CC1)OCO", "product": "O=C([N]CC1CC1)OCO + [H]", "bond_dissociation_enthalpy_kcal_per_mol": 108.6}
{"substituent": "carbamoyl", "molecule": "NC(=O)CNC(=O)OCO", "product": "NC(=O)C[N]C(=O)OCO + [H]", "bond_dissociation_enthalpy_kcal_per_mol": 108.6}
{"substituent": "methylthio", "molecule": "CSCNC(=O)OCO", "product": "CSC[N]C(=O)OCO + [H]", "bond_dissociation_enthalpy_kcal_per_mol": 108.7}
{"substituent": "phenyl", "molecule": "O=C(NCc1ccccc1)OCO", "product": "O=C([N]Cc1ccccc1)OCO + [H]", "bond_dissociation_enthalpy_kcal_per_mol": 108.8}
{"substituent": "mercapto", "molecule": "O=C(NCS)OCO", "product": "O=C([N]CS)OCO + [H]", "bond_dissociation_enthalpy_kcal_per_mol": 108.9}
{"substituent": "methyl", "molecule": "CCNC(=O)OCO", "product": "CC[N]C(=O)OCO + [H]", "bond_dissociation_enthalpy_kcal_per_mol": 109.5}
{"substituent": "aminomethyl", "molecule": "NCCNC(=O)OCO", "product": "NCC[N]C(=O)OCO + [H]", "bond_dissociation_enthalpy_kcal_per_mol": 109.6}
{"substituent": "vinyl", "molecule": "C=CCNC(=O)OCO", "product": "C=CC[N]C(=O)OCO + [H]", "bond_dissociation_enthalpy_kcal_per_mol": 109.6}
{"substituent": "ethynyl", "molecule": "C#CCNC(=O)OCO", "product": "C#CC[N]C(=O)OCO + [H]", "bond_dissociation_enthalpy_kcal_per_mol": 109.7}
{"substituent": "amino", "molecule": "NCNC(=O)OCO", "product": "NC[N]C(=O)OCO + [H]", "bond_dissociation_enthalpy_kcal_per_mol": 109.8}
{"substituent": "hydroxy", "molecule": "O=C(NCO)OCO", "product": "O=C([N]CO)OCO + [H]", "bond_dissociation_enthalpy_kcal_per_mol": 110.2}
{"substituent": "methoxycarbonyl", "molecule": "COC(=O)CNC(=O)OCO", "product": "COC(=O)C[N]C(=O)OCO + [H]", "bond_dissociation_enthalpy_kcal_per_mol": 110.2}
{"substituent": "benzyl", "molecule": "O=C(NCCc1ccccc1)OCO", "product": "O=C([N]CCc1ccccc1)OCO + [H]", "bond_dissociation_enthalpy_kcal_per_mol": 110.3}
{"substituent": "acetyl", "molecule": "CC(=O)CNC(=O)OCO", "product": "CC(=O)C[N]C(=O)OCO + [H]", "bond_dissociation_enthalpy_kcal_per_mol": 110.3}
{"substituent": "cyano", "molecule": "N#CCNC(=O)OCO", "product": "N#CC[N]C(=O)OCO + [H]", "bond_dissociation_enthalpy_kcal_per_mol": 110.3}
{"substituent": "carboxy", "molecule": "O=C(O)CNC(=O)OCO", "product": "O=C(O)C[N]C(=O)OCO + [H]", "bond_dissociation_enthalpy_kcal_per_mol": 110.4}
{"substituent": "methoxy", "molecule": "COCNC(=O)OCO", "product": "COC[N]C(=O)OCO + [H]", "bond_dissociation_enthalpy_kcal_per_mol": 110.4}
{"substituent": "bromo", "molecule": "O=C(NCBr)OCO", "product": "O=C([N]CBr)OCO + [H]", "bond_dissociation_enthalpy_kcal_per_mol": 110.4}
{"substituent": "formyl", "molecule": "O=CCNC(=O)OCO", "product": "O=CC[N]C(=O)OCO + [H]", "bond_dissociation_enthalpy_kcal_per_mol": 110.6}
{"substituent": "trifluoromethyl", "molecule": "O=C(NCC(F)(F)F)OCO", "product": "O=C([N]CC(F)(F)F)OCO + [H]", "bond_dissociation_enthalpy_kcal_per_mol": 110.7}
{"substituent": "chloro", "molecule": "O=C(NCCl)OCO", "product": "O=C([N]CCl)OCO + [H]", "bond_dissociation_enthalpy_kcal_per_mol": 111.2}
{"substituent": "fluoro", "molecule": "O=C(NCF)OCO", "product": "O=C([N]CF)OCO + [H]", "bond_dissociation_enthalpy_kcal_per_mol": 111.7}
{"substituent": "methylsulfonyl", "molecule": "CS(=O)(=O)CNC(=O)OCO", "product": "CS(=O)(=O)C[N]C(=O)OCO + [H]", "bond_dissociation_enthalpy_kcal_per_mol": 112.3}
{"substituent": "acetamido", "molecule": "CC(=O)NCNC(=O)OCO", "product": "CC(=O)NC[N]C(=O)OCO + [H]", "bond_dissociation_enthalpy_kcal_per_mol": 112.4}
{"substituent": "acetoxy", "molecule": "CC(=O)OCNC(=O)OCO", "product": "CC(=O)OC[N]C(=O)OCO + [H]", "bond_dissociation_enthalpy_kcal_per_mol": 112.9}
{"substituent": "nitro", "molecule": "O=C(NC[N+](=O)[O-])OCO", "product": "O=C([N]C[N+](=O)[O-])OCO + [H]", "bond_dissociation_enthalpy_kcal_per_mol": 113.1}

### Deprotonation enthalpy

{"substituent": "nitro", "molecule": "O=[N+]([O-])CCCCCc1ccccc1", "product": "O=[N+]([O-])[CH-]CCCCc1ccccc1", "deprotonation_enthalpy_kcal_per_mol": 354.3}
{"substituent": "acetyl", "molecule": "CC(=O)CCCCCc1ccccc1", "product": "CC(=O)[CH-]CCCCc1ccccc1", "deprotonation_enthalpy_kcal_per_mol": 357.7}
{"substituent": "formyl", "molecule": "O=CCCCCCc1ccccc1", "product": "O=C[CH-]CCCCc1ccccc1", "deprotonation_enthalpy_kcal_per_mol": 358.3}
{"substituent": "carboxy", "molecule": "O=C(O)CCCCCc1ccccc1", "product": "O=C(O)[CH-]CCCCc1ccccc1", "deprotonation_enthalpy_kcal_per_mol": 364.1}
{"substituent": "methylsulfonyl", "molecule": "CS(=O)(=O)CCCCCc1ccccc1", "product": "CS(=O)(=O)[CH-]CCCCc1ccccc1", "deprotonation_enthalpy_kcal_per_mol": 364.3}
{"substituent": "methoxycarbonyl", "molecule": "COC(=O)CCCCCc1ccccc1", "product": "COC(=O)[CH-]CCCCc1ccccc1", "deprotonation_enthalpy_kcal_per_mol": 367.3}
{"substituent": "carbamoyl", "molecule": "NC(=O)CCCCCc1ccccc1", "product": "NC(=O)[CH-]CCCCc1ccccc1", "deprotonation_enthalpy_kcal_per_mol": 370.4}
{"substituent": "cyano", "molecule": "N#CCCCCCc1ccccc1", "product": "N#C[CH-]CCCCc1ccccc1", "deprotonation_enthalpy_kcal_per_mol": 372.0}